Conformers, computed (gas phase, atoms numbered as in the SMILES, hydrogens last, from a machine-learned potential, ±0.4 kJ/mol):

C#CCC[C@@H](F)C=C

conformer: shape | energy above the lowest (kJ/mol)
1: C2-C3-C4-C5 65°; C3-C4-C5-F6 61°; C4-C5-C7-C8 117° | 0.0
2: C2-C3-C4-C5 -61°; C3-C4-C5-F6 175°; C4-C5-C7-C8 114° | 0.9
3: C2-C3-C4-C5 178°; C3-C4-C5-F6 60°; C4-C5-C7-C8 -119° | 2.0
4: C2-C3-C4-C5 179°; C3-C4-C5-F6 -61°; C4-C5-C7-C8 -119° | 2.2
5: C2-C3-C4-C5 -56°; C3-C4-C5-F6 178°; C4-C5-C7-C8 -113° | 3.8

CC(C)(C)C(=O)Cc1ccc(Cl)cc1

1: C1-C2-C5-O6 9°; C2-C5-C7-C8 97°; C5-C7-C8-C9 52° | 0.0
2: C1-C2-C5-O6 -35°; C2-C5-C7-C8 77°; C5-C7-C8-C9 -121° | 2.2
3: C1-C2-C5-O6 -13°; C2-C5-C7-C8 161°; C5-C7-C8-C9 -90° | 3.9
4: C1-C2-C5-O6 65°; C2-C5-C7-C8 -81°; C5-C7-C8-C9 -50° | 3.9

NC=C=CCCCO

1: H9-N1-C2-C3 -19°; C3-C4-C5-C6 -99°; C4-C5-C6-C7 52°; C5-C6-C7-O8 52°; C6-C7-O8-H19 -65° | 0.0
2: H9-N1-C2-C3 -148°; C3-C4-C5-C6 9°; C4-C5-C6-C7 71°; C5-C6-C7-O8 -148°; C6-C7-O8-H19 80° | 0.2
3: H9-N1-C2-C3 -17°; C3-C4-C5-C6 115°; C4-C5-C6-C7 175°; C5-C6-C7-O8 -64°; C6-C7-O8-H19 179° | 5.4
4: H9-N1-C2-C3 142°; C3-C4-C5-C6 -114°; C4-C5-C6-C7 -178°; C5-C6-C7-O8 -61°; C6-C7-O8-H19 -62° | 6.4
5: H9-N1-C2-C3 -17°; C3-C4-C5-C6 120°; C4-C5-C6-C7 -65°; C5-C6-C7-O8 180°; C6-C7-O8-H19 61° | 7.0

OB(O)[C@@H](Br)CCCl

1: H9-O1-B2-O3 179°; O1-B2-O3-H10 1°; O1-B2-C4-Br5 8°; B2-C4-C6-C7 174°; C4-C6-C7-Cl8 -61° | 0.0
2: H9-O1-B2-O3 -4°; O1-B2-O3-H10 3°; O1-B2-C4-Br5 -93°; B2-C4-C6-C7 -179°; C4-C6-C7-Cl8 -61° | 18.5
3: H9-O1-B2-O3 4°; O1-B2-O3-H10 -3°; O1-B2-C4-Br5 89°; B2-C4-C6-C7 179°; C4-C6-C7-Cl8 -177° | 22.5
4: H9-O1-B2-O3 0°; O1-B2-O3-H10 1°; O1-B2-C4-Br5 98°; B2-C4-C6-C7 81°; C4-C6-C7-Cl8 -60° | 22.9
5: H9-O1-B2-O3 4°; O1-B2-O3-H10 -3°; O1-B2-C4-Br5 89°; B2-C4-C6-C7 -60°; C4-C6-C7-Cl8 -179° | 26.1

COc1ccc([C@@H](C)O)cc1

1: C1-O2-C3-C4 0°; C5-C6-C7-C8 112°; C6-C7-O9-H21 51° | 0.0
2: C1-O2-C3-C4 1°; C5-C6-C7-C8 -76°; C6-C7-O9-H21 53° | 0.3
3: C1-O2-C3-C4 0°; C5-C6-C7-C8 -97°; C6-C7-O9-H21 -173° | 5.2
4: C1-O2-C3-C4 0°; C5-C6-C7-C8 92°; C6-C7-O9-H21 -172° | 5.6

C=CCC(=O)NC

1: C1-C2-C3-C4 120°; C2-C3-C4-O5 87°; C3-C4-N6-C7 173° | 0.0
2: C1-C2-C3-C4 6°; C2-C3-C4-O5 -94°; C3-C4-N6-C7 -172° | 3.2
3: C1-C2-C3-C4 -112°; C2-C3-C4-O5 82°; C3-C4-N6-C7 179° | 4.1
4: C1-C2-C3-C4 125°; C2-C3-C4-O5 91°; C3-C4-N6-C7 0° | 10.2
5: C1-C2-C3-C4 132°; C2-C3-C4-O5 11°; C3-C4-N6-C7 5° | 11.6